Calculated enthalpies of isomers (isolated molecules, 298.15 K):

C3H7NS (±0.15 kcal/mol):

{"isomer": "NC/C=C\\S", "enthalpy_above_the_lowest_of_these_kcal_per_mol": 0.0}
{"isomer": "NC/C=C/S", "enthalpy_above_the_lowest_of_these_kcal_per_mol": 0.4}

C7H10BrN (±0.4 kcal/mol):

{"isomer": "CC(C)c1ccc(Br)[nH]1", "enthalpy_above_the_lowest_of_these_kcal_per_mol": 0.0}
{"isomer": "C#C[C@]1(C)CN[C@@H](Br)C1", "enthalpy_above_the_lowest_of_these_kcal_per_mol": 34.0}
{"isomer": "C#CN1CCC(Br)CC1", "enthalpy_above_the_lowest_of_these_kcal_per_mol": 41.0}
{"isomer": "C#CC1CCN(Br)CC1", "enthalpy_above_the_lowest_of_these_kcal_per_mol": 54.5}